## Calculated vibrations (gas phase, harmonic)

### CCO[C@H]1C[C@H]2CCC[C@H](F)[C@H]2Cc2ncoc2[C@@H]1[N+](=O)[O-], C15H21FN2O4

Vibrational wavenumbers, cm⁻¹: 24, 45, 55, 61, 68, 84, 108, 120, 139, 175, 182, 210, 237, 242, 249, 268, 268, 306, 312, 329, 341, 375, 395, 442, 451, 497, 521, 556, 560, 573, 643, 674, 690, 697, 742, 760, 779, 827, 839, 863, 866, 870, 899, 913, 923, 930, 957, 967, 985, 1004, 1029, 1042, 1066, 1075, 1082, 1108, 1116, 1129, 1135, 1148, 1162, 1167, 1180, 1187, 1191, 1200, 1226, 1229, 1256, 1266, 1279, 1289, 1300, 1310, 1312, 1324, 1343, 1355, 1363, 1373, 1382, 1390, 1395, 1396, 1400, 1403, 1412, 1417, 1425, 1432, 1458, 1478, 1488, 1492, 1493, 1500, 1506, 1509, 1533, 1569, 1625, 1664, 2992, 3012, 3020, 3030, 3032, 3035, 3036, 3039, 3046, 3052, 3053, 3063, 3068, 3077, 3081, 3092, 3098, 3098, 3134, 3140, 3283
Zero-point energy: 945.7 kJ/mol
Entropy at 298.15 K (vibrations below 60 cm^-1 counted as 60): 606.7 J/(mol K)
Rotational constants (GHz): 0.348, 0.241, 0.166

### CCO[C@H]1C[C@H]2CCC[C@@H](F)[C@@H]2Cc2ncoc2[C@H]1[N+](=O)[O-], C15H21FN2O4

Vibrational wavenumbers, cm⁻¹: 35, 52, 55, 64, 71, 89, 110, 117, 142, 158, 183, 208, 234, 251, 252, 272, 301, 308, 328, 352, 364, 394, 414, 429, 436, 466, 489, 524, 550, 592, 600, 645, 660, 720, 771, 785, 829, 836, 846, 859, 861, 871, 891, 900, 918, 928, 946, 956, 975, 1006, 1043, 1052, 1060, 1072, 1093, 1112, 1118, 1122, 1137, 1144, 1162, 1164, 1168, 1187, 1189, 1200, 1232, 1243, 1259, 1270, 1276, 1301, 1310, 1314, 1319, 1321, 1333, 1344, 1348, 1364, 1381, 1383, 1388, 1389, 1402, 1404, 1409, 1418, 1423, 1428, 1446, 1490, 1491, 1492, 1496, 1507, 1508, 1514, 1527, 1549, 1619, 1661, 2970, 2996, 2997, 3015, 3020, 3025, 3034, 3044, 3050, 3053, 3062, 3066, 3087, 3092, 3099, 3114, 3133, 3134, 3141, 3144, 3281
Zero-point energy: 946.2 kJ/mol
Entropy at 298.15 K (vibrations below 60 cm^-1 counted as 60): 604.1 J/(mol K)
Rotational constants (GHz): 0.432, 0.212, 0.169

### CCO[C@H]1C[C@H]2CCC[C@@H](F)[C@@H]2Cc2ncoc2[C@@H]1[N+](=O)[O-], C15H21FN2O4

Vibrational wavenumbers, cm⁻¹: 22, 38, 54, 56, 67, 85, 89, 105, 133, 165, 180, 205, 238, 241, 259, 280, 284, 296, 336, 340, 356, 413, 416, 428, 429, 451, 489, 528, 542, 571, 645, 673, 691, 703, 754, 764, 793, 827, 836, 859, 861, 869, 890, 909, 915, 931, 939, 956, 963, 989, 1033, 1060, 1068, 1080, 1096, 1104, 1116, 1125, 1148, 1150, 1163, 1171, 1176, 1181, 1192, 1214, 1235, 1244, 1270, 1284, 1285, 1291, 1303, 1315, 1318, 1331, 1344, 1349, 1360, 1376, 1381, 1386, 1391, 1395, 1402, 1407, 1414, 1420, 1422, 1444, 1447, 1489, 1494, 1495, 1497, 1507, 1507, 1510, 1530, 1555, 1611, 1670, 2967, 2997, 3014, 3018, 3023, 3034, 3037, 3039, 3040, 3050, 3050, 3071, 3083, 3087, 3097, 3102, 3115, 3116, 3133, 3135, 3281
Zero-point energy: 945.7 kJ/mol
Entropy at 298.15 K (vibrations below 60 cm^-1 counted as 60): 608.7 J/(mol K)
Rotational constants (GHz): 0.372, 0.238, 0.201

### CCO[C@H]1C[C@@H]2CCC[C@H](F)[C@H]2Cc2ncoc2[C@@H]1[N+](=O)[O-], C15H21FN2O4

Vibrational wavenumbers, cm⁻¹: 35, 39, 44, 45, 61, 69, 100, 106, 138, 151, 195, 201, 223, 227, 252, 266, 280, 331, 338, 357, 371, 399, 414, 426, 446, 457, 485, 531, 552, 570, 600, 651, 665, 708, 770, 779, 813, 826, 839, 851, 868, 869, 895, 903, 924, 940, 951, 959, 980, 990, 1035, 1051, 1063, 1080, 1082, 1109, 1110, 1134, 1138, 1140, 1154, 1167, 1172, 1188, 1190, 1203, 1233, 1256, 1263, 1269, 1278, 1296, 1297, 1310, 1317, 1334, 1342, 1346, 1357, 1366, 1377, 1381, 1387, 1391, 1398, 1399, 1407, 1414, 1418, 1425, 1450, 1487, 1488, 1490, 1493, 1498, 1508, 1509, 1532, 1544, 1622, 1688, 2998, 3000, 3009, 3012, 3020, 3026, 3033, 3038, 3041, 3044, 3050, 3051, 3067, 3083, 3089, 3101, 3117, 3121, 3132, 3138, 3286
Zero-point energy: 944.6 kJ/mol
Entropy at 298.15 K (vibrations below 60 cm^-1 counted as 60): 611.6 J/(mol K)
Rotational constants (GHz): 0.355, 0.238, 0.161

### CCO[C@H]1C[C@H]2CCC[C@H]21, C9H16O

Vibrational wavenumbers, cm⁻¹: 49, 85, 104, 138, 245, 250, 290, 352, 368, 448, 509, 572, 604, 734, 801, 825, 830, 858, 877, 898, 909, 939, 960, 984, 1006, 1048, 1062, 1081, 1099, 1132, 1163, 1167, 1171, 1191, 1209, 1220, 1249, 1267, 1285, 1300, 1307, 1323, 1325, 1342, 1354, 1360, 1379, 1407, 1442, 1476, 1484, 1492, 1493, 1509, 1513, 1533, 2984, 2998, 3018, 3034, 3044, 3049, 3053, 3056, 3085, 3092, 3102, 3106, 3118, 3121, 3129, 3134
Zero-point energy: 622.9 kJ/mol
Entropy at 298.15 K (vibrations below 60 cm^-1 counted as 60): 407.0 J/(mol K)
Rotational constants (GHz): 2.568, 0.849, 0.780

### CCO[C@H]1C[C@@H]2CCC[C@H]21, C9H16O

Vibrational wavenumbers, cm⁻¹: 54, 107, 119, 129, 192, 247, 259, 334, 365, 436, 454, 596, 604, 731, 770, 804, 825, 848, 866, 904, 912, 929, 963, 986, 1018, 1045, 1059, 1102, 1119, 1150, 1164, 1185, 1191, 1207, 1212, 1226, 1247, 1260, 1270, 1273, 1300, 1306, 1319, 1322, 1368, 1398, 1408, 1414, 1444, 1481, 1490, 1492, 1504, 1509, 1517, 1535, 2989, 2998, 3022, 3027, 3035, 3049, 3049, 3052, 3067, 3072, 3094, 3104, 3121, 3129, 3134, 3142
Zero-point energy: 622.4 kJ/mol
Entropy at 298.15 K (vibrations below 60 cm^-1 counted as 60): 409.0 J/(mol K)
Rotational constants (GHz): 2.439, 0.849, 0.716